# Calculated electron affinities of radicals (isolated molecules, 298.15 K, from a machine-learned potential, ±0.4 kcal/mol)

radical: anion | electron affinity (kcal/mol)
- [O]C1C=CCOO1: [O-]C1C=CCOO1 | 60.6
- [S]C1C=CCOO1: [S-]C1C=CCOO1 | 58.6
- [C]#CC(=C)C1CC1: [C-]#CC(=C)C1CC1 | 70.9
- [C]#CC(=CCC)C1CC1: [C-]#CC(=CCC)C1CC1 | 69.9